## Calculated tautomers (isolated molecules, 298.15 K, from a machine-learned potential, ±0.3 kcal/mol)

tautomer A: tautomer B; ΔH (A to B) (kcal/mol); ΔG (A to B) (kcal/mol); B at equilibrium (%)
OC=CSCBr: O=CCSCBr; -4.5; -4.6; >99
OC=CSCC1CC1: O=CCSCC1CC1; -4.8; -4.8; >99